# Computed conformers of COc1ccc(C/C(O)=C\Cl)cc1 (isolated molecules, atoms numbered as in the SMILES, hydrogens last, ±0.1 kcal/mol)

conformer: shape | energy above the lowest (kcal/mol)
1: C1-O2-C3-C4 -1°; C5-C6-C7-C8 -104°; C6-C7-C8-O9 51°; C7-C8-O9-H21 -26° | 0.00
2: C1-O2-C3-C4 0°; C5-C6-C7-C8 -69°; C6-C7-C8-O9 -51°; C7-C8-O9-H21 25° | 0.15
3: C1-O2-C3-C4 1°; C5-C6-C7-C8 -93°; C6-C7-C8-O9 74°; C7-C8-O9-H21 -175° | 0.82
4: C1-O2-C3-C4 -180°; C5-C6-C7-C8 -95°; C6-C7-C8-O9 -78°; C7-C8-O9-H21 174° | 0.89